Relaxed molecules, calculated positions (Å). Atoms in the order of the SMILES, hydrogens last

C1: at (1.464, -0.498, -3.818)
C2: at (0.936, -0.997, -2.498)
O3: at (0.923, -2.174, -2.215)
C4: at (0.418, 0.059, -1.540)
C5: at (0.137, -0.483, -0.171)
C6: at (1.213, -0.483, 0.858)
C7: at (0.049, 0.480, 0.993)
C8: at (-0.949, 0.238, 2.035)
C9: at (-1.620, 1.186, 2.704)
C10: at (-2.599, 0.810, 3.724)
O11: at (-3.253, 1.600, 4.370)
H12: at (0.809, 0.264, -4.238)
H13: at (2.439, -0.034, -3.656)
H14: at (1.576, -1.326, -4.511)
H15: at (-0.484, 0.484, -1.991)
H16: at (1.142, 0.877, -1.495)
H17: at (-0.546, -1.320, -0.143)
H18: at (2.169, -0.055, 0.592)
H19: at (1.260, -1.306, 1.555)
H20: at (0.255, 1.520, 0.774)
H21: at (-1.153, -0.804, 2.273)
H22: at (-1.470, 2.242, 2.520)
H23: at (-2.714, -0.279, 3.879)

SMILES: CC(=O)C[C@H]1C[C@@H]1/C=C/C=O


C1: at (-0.270, -0.344, -2.064)
S2: at (0.255, 1.201, -1.326)
O3: at (1.688, 1.050, -0.936)
C4: at (-0.715, 1.097, 0.231)
F5: at (-2.017, 1.378, -0.149)
C6: at (-0.694, -0.182, 1.033)
C7: at (0.666, -0.584, 1.595)
O8: at (1.522, -1.157, 0.636)
H9: at (0.116, -1.171, -1.473)
H10: at (0.145, -0.362, -3.068)
H11: at (-1.358, -0.348, -2.109)
H12: at (-0.336, 1.939, 0.814)
H13: at (-1.385, -0.011, 1.864)
H14: at (-1.101, -1.003, 0.442)
H15: at (1.138, 0.276, 2.082)
H16: at (0.503, -1.342, 2.359)
H17: at (1.842, -0.436, 0.069)

SMILES: C[S@](=O)[C@@H](F)CCO


C1: at (-2.261, 0.057, -3.266)
C2: at (-1.507, 0.181, -2.332)
C3: at (-0.615, 0.341, -1.250)
C4: at (0.341, 1.270, -0.976)
C5: at (0.922, 0.895, 0.274)
C6: at (0.275, -0.231, 0.662)
C7: at (0.388, -1.128, 1.848)
C8: at (1.424, -0.655, 2.763)
N9: at (2.245, -0.267, 3.477)
O10: at (-0.666, -0.591, -0.246)
H11: at (-2.923, -0.054, -4.088)
H12: at (0.593, 2.111, -1.596)
H13: at (1.710, 1.390, 0.813)
H14: at (0.632, -2.144, 1.534)
H15: at (-0.562, -1.173, 2.382)

SMILES: C#Cc1ccc(CC#N)o1


C1: at (-3.218, 2.659, -1.090)
C2: at (-2.704, 1.750, -0.490)
C3: at (-2.058, 0.668, 0.254)
C4: at (-0.860, 1.165, 1.016)
C5: at (0.386, 0.678, 0.959)
C6: at (0.831, -0.432, 0.129)
N7: at (2.038, -0.837, 0.182)
C8: at (2.398, -1.940, -0.681)
O9: at (2.960, -2.983, 0.075)
H10: at (-3.674, 3.455, -1.624)
H11: at (-2.780, 0.251, 0.960)
H12: at (-1.795, -0.134, -0.434)
H13: at (-1.054, 2.002, 1.674)
H14: at (1.158, 1.123, 1.574)
H15: at (0.109, -0.910, -0.540)
H16: at (1.538, -2.369, -1.202)
H17: at (3.111, -1.561, -1.418)
H18: at (3.612, -2.586, 0.657)

SMILES: C#CC/C=C\C=N\CO


C1: at (1.062, 2.074, 0.484)
C2: at (0.518, 2.100, 1.559)
C3: at (-0.179, 2.029, 2.843)
C4: at (-0.104, 0.619, 3.446)
C5: at (-0.679, -0.374, 2.460)
O6: at (-1.790, -0.263, 1.999)
S7: at (0.440, -1.665, 2.019)
C8: at (-0.456, -2.356, 0.593)
C9: at (-0.219, -1.539, -0.641)
C10: at (-1.160, -0.611, -1.080)
C11: at (-0.909, 0.192, -2.186)
C12: at (0.297, 0.087, -2.879)
N13: at (0.587, 0.947, -3.943)
C14: at (1.242, -0.847, -2.445)
C15: at (0.982, -1.645, -1.343)
H16: at (1.527, 2.041, -0.471)
H17: at (-1.227, 2.290, 2.692)
H18: at (0.244, 2.747, 3.543)
H19: at (0.925, 0.360, 3.688)
H20: at (-0.704, 0.578, 4.357)
H21: at (-0.080, -3.372, 0.487)
H22: at (-1.508, -2.388, 0.864)
H23: at (-2.089, -0.500, -0.538)
H24: at (-1.647, 0.914, -2.505)
H25: at (1.242, 0.569, -4.607)
H26: at (-0.228, 1.310, -4.409)
H27: at (2.183, -0.941, -2.972)
H28: at (1.730, -2.356, -1.016)

SMILES: C#CCCC(=O)SCc1ccc(N)cc1


C1: at (-0.909, -2.574, 2.467)
P2: at (-0.406, -0.824, 2.278)
C3: at (-1.970, 0.010, 2.764)
C4: at (-0.487, -0.625, 0.424)
C5: at (-1.871, -0.833, -0.144)
O6: at (-2.527, -1.845, -0.163)
N7: at (-2.306, 0.389, -0.635)
C8: at (-1.361, 1.398, -0.596)
O9: at (-1.537, 2.526, -0.978)
C10: at (-0.091, 0.811, 0.008)
C11: at (1.077, 0.860, -0.945)
C12: at (0.906, 0.686, -2.317)
C13: at (1.999, 0.664, -3.174)
C14: at (3.263, 0.818, -2.636)
F15: at (4.324, 0.800, -3.459)
C16: at (3.472, 0.997, -1.282)
C17: at (2.366, 1.017, -0.440)
H18: at (-1.836, -2.798, 1.943)
H19: at (-0.117, -3.220, 2.090)
H20: at (-1.028, -2.777, 3.532)
H21: at (-2.847, -0.440, 2.296)
H22: at (-2.072, -0.069, 3.845)
H23: at (-1.928, 1.071, 2.514)
H24: at (0.187, -1.371, 0.003)
H25: at (-3.228, 0.520, -1.020)
H26: at (0.153, 1.420, 0.882)
H27: at (-0.088, 0.575, -2.734)
H28: at (1.881, 0.536, -4.240)
H29: at (4.476, 1.121, -0.905)
H30: at (2.509, 1.157, 0.624)

SMILES: CP(C)[C@H]1C(=O)NC(=O)[C@@H]1c1ccc(F)cc1